Heats of reaction, calculated (gas phase, 298.15 K, from a machine-learned potential, ±3 kJ/mol)

reaction	type	ΔH (kJ/mol)	ΔG (kJ/mol)
NCC(=O)NCc1cccs1 + nitric acid (O[N+](=O)[O-]) → NCC(=O)NCc1sccc1[N+](=O)[O-] + water (O)	nitration of the aromatic ring with nitric acid	-128	-120
C#CCCCC(C)(C)C + hydrogen ([H][H]) → C=CCCCC(C)(C)C	hydrogenation of the C#C bond to C=C	-166	-131
c1ccc(OCC23CCCCC2CSCC3)cc1 + chlorine (ClCl) → ClC1CCC2(COc3ccccc3)CCSCC2C1 + hydrogen chloride (Cl)	chlorination of a saturated carbon	-134	-130
O=C(O)c1coc([N+](=O)[O-])n1 → O=[N+]([O-])c1ncco1 + carbon dioxide (O=C=O)	loss of carbon dioxide	-34	-78
OCCNc1cccc(C(F)(F)F)c1 + chlorine (ClCl) → OC(Cl)CNc1cccc(C(F)(F)F)c1 + hydrogen chloride (Cl)	chlorination of a saturated carbon	-143	-138
O=[N+]([O-])c1nc(S)c[nH]1 + chlorine (ClCl) → O=[N+]([O-])c1nc(S)c(Cl)[nH]1 + hydrogen chloride (Cl)	chlorination of the aromatic ring	-105	-102
CC(=O)c1cccc(C(F)(F)F)n1 + chlorine (ClCl) → CC(=O)c1ccc(Cl)c(C(F)(F)F)n1 + hydrogen chloride (Cl)	chlorination of the aromatic ring	-103	-100
CC(=O)NC(Br)CN(C)C + water (O) → acetic acid (CC(=O)O) + CN(C)CC(N)Br	hydrolysis of the C(=O)-N bond	9	3
CCc1cnc(C=O)nc1 + hydrogen cyanide (C#N) → CCc1cnc(C(O)C#N)nc1	addition of hydrogen cyanide to the carbonyl group	-68	-21
CC(=O)Nc1cccc(CCC(F)(F)F)c1 + nitric acid (O[N+](=O)[O-]) → CC(=O)Nc1cc(CCC(F)(F)F)cc([N+](=O)[O-])c1 + water (O)	nitration of the aromatic ring with nitric acid	-126	-119
CC(=O)NC1CCCC(C(=O)O)O1 + chlorine (ClCl) → O=C(CCl)NC1CCCC(C(=O)O)O1 + hydrogen chloride (Cl)	chlorination of a saturated carbon	-103	-95